Bond strengths (computed, gas phase, 298.15 K, machine-learned potential, ±0.02 eV):

N#CCC#CCCCl

bond	radicals formed	bond dissociation enthalpy (eV)
C-C	[C]#N + [CH2]C#CCCCl	4.567
C-C	[CH2]C#N + [C]#CCCCl	4.945
C-C	[C]#CCC#N + [CH2]CCl	5.429
C-C	[CH2]C#CCC#N + [CH2]Cl	3.358
C-Cl	[CH2]CC#CCC#N + chlorine atom, [Cl]	3.686
C-H	N#C[CH]C#CCCCl + hydrogen atom, [H]	3.618
C-H	N#CCC#C[CH]CCl + hydrogen atom, [H]	3.898
C-H	N#CCC#CC[CH]Cl + hydrogen atom, [H]	4.275

NCCC=NCS

bond	radicals formed	bond dissociation enthalpy (eV)
C-N	amino radical, [NH2] + [CH2]CC=NCS	3.794
C-C	[CH2]N + [CH2]C=NCS	3.135
C-C	[CH2]CN + [CH]=NCS	4.021
C-N	[N]=CCCN + [CH2]S	2.984
C-S	[CH2]N=CCCN + sulfanyl radical, [SH]	2.735
N-H	[NH]CCC=NCS + hydrogen atom, [H]	4.379
C-H	N[CH]CC=NCS + hydrogen atom, [H]	4.040
C-H	NC[CH]C=NCS + hydrogen atom, [H]	3.887
C-H	NCC[C]=NCS + hydrogen atom, [H]	4.230
C-H	NCCC=N[CH]S + hydrogen atom, [H]	3.648
S-H	NCCC=NC[S] + hydrogen atom, [H]	3.828

Nc1ccc(Cl)o1

bond	radicals formed	bond dissociation enthalpy (eV)
C-N	amino radical, [NH2] + Clc1cc[c]o1	4.831
C-Cl	Nc1cc[c]o1 + chlorine atom, [Cl]	4.405
N-H	[NH]c1ccc(Cl)o1 + hydrogen atom, [H]	3.362
C-H	Nc1[c]cc(Cl)o1 + hydrogen atom, [H]	5.230
C-H	Nc1c[c]c(Cl)o1 + hydrogen atom, [H]	5.239

C=CCCCC[N+](=O)[O-]

bond	radicals formed	bond dissociation enthalpy (eV)
C-C	vinyl radical, [CH]=C + [CH2]CCC[N+](=O)[O-]	4.367
C-C	allyl radical, [CH2]C=C + [CH2]CC[N+](=O)[O-]	3.275
C-C	[CH2]CC=C + [CH2]C[N+](=O)[O-]	3.967
C-C	[CH2]CCC=C + [CH2][N+](=O)[O-]	3.964
C-H	[CH]=CCCCC[N+](=O)[O-] + hydrogen atom, [H]	4.818
C-H	C=[C]CCCC[N+](=O)[O-] + hydrogen atom, [H]	4.673
C-H	C=C[CH]CCC[N+](=O)[O-] + hydrogen atom, [H]	3.689
C-H	C=CC[CH]CC[N+](=O)[O-] + hydrogen atom, [H]	4.309
C-H	C=CCC[CH]C[N+](=O)[O-] + hydrogen atom, [H]	4.319
C-H	C=CCCC[CH][N+](=O)[O-] + hydrogen atom, [H]	4.187
C-N	[CH2]CCCC=C + O=[N+][O-]	2.724

CC1CCC(=O)N1

bond	radicals formed	bond dissociation enthalpy (eV)
C-C	methyl radical, [CH3] + O=C1CC[CH]N1	3.672
C-H	[CH2]C1CCC(=O)N1 + hydrogen atom, [H]	4.427
C-H	C[C]1CCC(=O)N1 + hydrogen atom, [H]	3.989
C-H	CC1[CH]CC(=O)N1 + hydrogen atom, [H]	4.273
C-H	CC1C[CH]C(=O)N1 + hydrogen atom, [H]	4.142
N-H	CC1CCC(=O)[N]1 + hydrogen atom, [H]	4.700

COC1CCCCC1F

bond	radicals formed	bond dissociation enthalpy (eV)
C-O	methyl radical, [CH3] + [O]C1CCCCC1F	3.654
C-O	methoxy radical, C[O] + FC1[CH]CCCC1	3.751
C-F	COC1[CH]CCCC1 + fluorine atom, [F]	4.981
C-H	[CH2]OC1CCCCC1F + hydrogen atom, [H]	4.158
C-H	CO[C]1CCCCC1F + hydrogen atom, [H]	4.088
C-H	COC1[CH]CCCC1F + hydrogen atom, [H]	4.329
C-H	COC1C[CH]CCC1F + hydrogen atom, [H]	4.303
C-H	COC1CC[CH]CC1F + hydrogen atom, [H]	4.310
C-H	COC1CCC[CH]C1F + hydrogen atom, [H]	4.336
C-H	COC1CCCC[C]1F + hydrogen atom, [H]	4.268

CCc1ncon1

bond	radicals formed	bond dissociation enthalpy (eV)
C-C	methyl radical, [CH3] + [CH2]c1ncon1	3.560
C-C	ethyl radical, [CH2]C + [c]1ncon1	4.888
C-H	[CH2]Cc1ncon1 + hydrogen atom, [H]	4.439
C-H	C[CH]c1ncon1 + hydrogen atom, [H]	3.926
C-H	CCc1n[c]on1 + hydrogen atom, [H]	5.139

FC(F)n1ccnc1

bond	radicals formed	bond dissociation enthalpy (eV)
C-F	fluorine atom, [F] + F[CH]n1ccnc1	5.122
C-N	F[CH]F + C1=CN=C[N]1	3.713
C-H	F[C](F)n1ccnc1 + hydrogen atom, [H]	4.395
C-H	FC(F)n1[c]cnc1 + hydrogen atom, [H]	5.227
C-H	FC(F)n1c[c]nc1 + hydrogen atom, [H]	5.119
C-H	FC(F)n1[c]ncc1 + hydrogen atom, [H]	5.041